Enthalpies of homolysis of C#CC1CN(Cc2ccccc2)CCO1 (computed, gas phase, 298.15 K, machine-learned potential, ±0.6 kcal/mol)

bond	radicals formed	enthalpy of homolysis (kcal/mol)
C-C	[C]#C + [CH]1CN(Cc2ccccc2)CCO1	120.6
C-N	C#CC1C[N]CCO1 + [CH2]c1ccccc1	69.9
C-C	C#CC1CN([CH2])CCO1 + [c]1ccccc1	96.0
C-H	[C]#CC1CN(Cc2ccccc2)CCO1 + [H]	133.3
C-H	C#C[C]1CN(Cc2ccccc2)CCO1 + [H]	86.5
C-H	C#CC1[CH]N(Cc2ccccc2)CCO1 + [H]	94.1
C-H	C#CC1CN([CH]c2ccccc2)CCO1 + [H]	84.7
C-H	C#CC1CN(Cc2[c]cccc2)CCO1 + [H]	112.7
C-H	C#CC1CN(Cc2c[c]ccc2)CCO1 + [H]	112.4
C-H	C#CC1CN(Cc2cc[c]cc2)CCO1 + [H]	112.8
C-H	C#CC1CN(Cc2ccccc2)[CH]CO1 + [H]	93.5
C-H	C#CC1CN(Cc2ccccc2)C[CH]O1 + [H]	98.2